Proton affinities of NNc1nn[nH]n1 (calculated, gas phase, 298.15 K, machine-learned potential, ±0.4 kcal/mol)

ion formed	atom	proton affinity (kcal/mol)
NNc1n[nH]n[nH+]1	N	213.5
[NH3+]Nc1nn[nH]n1	N	202.5
NNc1nn[nH][nH+]1	N	201.6
N[NH2+]c1nn[nH]n1	N	195.6
NNc1n[nH][nH+]n1	N	192.6